Tautomers, computed (isolated molecules, 298.15 K, ±0.4 to 1 kcal/mol):

tautomer A: tautomer B; ΔH (A to B) (kcal/mol); ΔG (A to B) (kcal/mol)
- O=C(CC=CCO)Cc1ccccc1: O=C(C=CCCO)Cc1ccccc1; -1.2; -1.2
- OCC=CC=C(O)Cc1ccccc1: O=C(C=CCCO)Cc1ccccc1; -8.7; -8.3
- OCCC=CC(O)=Cc1ccccc1: O=C(C=CCCO)Cc1ccccc1; -5.3; -5.5
- OCC=CCC(O)=Cc1ccccc1: O=C(C=CCCO)Cc1ccccc1; -10.2; -10.1
- O=C(c1nn[nH]n1)N(C#CCCOC(F)(F)F)c1nnon1: O=C(c1nnn[nH]1)N(C#CCCOC(F)(F)F)c1nnon1; 0.1; 0.1
- OC(=C1N=NN=N1)N(C#CCCOC(F)(F)F)c1nnon1: O=C(c1nnn[nH]1)N(C#CCCOC(F)(F)F)c1nnon1; -24.4; -24.1
- CC#CC(CC(F)F)=C(O)O: CC#CC(CC(F)F)C(=O)O; -15.3; -15.1
- OC1=NC2=CC(=S)C=CC2=CC1: Oc1ccc2ccc(S)cc2n1; -27.1; -27.1
- Oc1ccc2c(n1)=CC(=S)CC=2: Oc1ccc2ccc(S)cc2n1; -32.6; -32.4
- O=C1C=CC2=CC=C(S)CC2=N1: Oc1ccc2ccc(S)cc2n1; -33.4; -32.1
- O=C1CC=c2ccc(S)cc2=N1: Oc1ccc2ccc(S)cc2n1; -34.1; -33.3
- NC1(S(=O)(=O)c2ccn(C(F)(F)NC(=O)c3nnc[nH]3)n2)CNC1: NC1(S(=O)(=O)c2ccn(C(F)(F)NC(=O)c3nc[nH]n3)n2)CNC1; -3.2; -3.0
- NC1(S(=O)(=O)c2ccn(C(F)(F)N=C(O)c3nc[nH]n3)n2)CNC1: NC1(S(=O)(=O)c2ccn(C(F)(F)NC(=O)c3nc[nH]n3)n2)CNC1; -13.1; -13.6
- NC1(S(=O)(=O)c2ccn(C(F)(F)NC(=O)c3ncn[nH]3)n2)CNC1: NC1(S(=O)(=O)c2ccn(C(F)(F)NC(=O)c3nc[nH]n3)n2)CNC1; 7.4; 6.2
- NC1(S(=O)(=O)c2ccn(C(F)(F)N=C(O)c3ncn[nH]3)n2)CNC1: NC1(S(=O)(=O)c2ccn(C(F)(F)NC(=O)c3nc[nH]n3)n2)CNC1; -13.2; -12.7
- N=C(Br)C(O)NCC=O: NC(Br)C(=O)NCC=O; -25.4; -25.8
- N=C(Br)C(O)NC=CO: NC(Br)C(=O)NCC=O; -28.5; -28.8
- NC(Br)=C(O)NC=CO: NC(Br)C(=O)NCC=O; -34.4; -34.1
- NC(Br)=C(O)NCC=O: NC(Br)C(=O)NCC=O; -25.1; -25.3
- ON=C(O)C=C1C=CNC=C1: O=C(Cc1ccncc1)NO; -16.5; -16.4
- O=C(C=C1C=CNC=C1)NO: O=C(Cc1ccncc1)NO; -11.5; -11.9
- O=NC(O)Cc1ccncc1: O=C(Cc1ccncc1)NO; -24.4; -24.5
- ONC(O)=Cc1ccncc1: O=C(Cc1ccncc1)NO; -18.4; -18.6
- CC(=O)OC1=C(O)CCCC1: CC(=O)OC1CCCCC1=O; -9.5; -9.6
- C=C(O)OC1CCCC=C1O: CC(=O)OC1CCCCC1=O; -36.5; -37.0
- C=C(O)OC1=C(O)CCCC1: CC(=O)OC1CCCCC1=O; -33.7; -33.9
- C=C(O)OC1CCCCC1=O: CC(=O)OC1CCCCC1=O; -26.3; -27.3
- C=C(O)Oc1cncc(C(C)=O)c1: CC(=O)Oc1cncc(C(C)=O)c1; -24.8; -25.2
- C=C(O)Oc1cncc(C(=C)O)c1: CC(=O)Oc1cncc(C(C)=O)c1; -36.4; -37.2
- C=C(O)c1cncc(OC(C)=O)c1: CC(=O)Oc1cncc(C(C)=O)c1; -11.9; -12.2
- CC(O)=NCOC(=O)CC(=O)O: CC(=O)NCOC(=O)CC(=O)O; -14.4; -15.1
- CC(=O)NCOC(O)=CC(=O)O: CC(=O)NCOC(=O)CC(=O)O; -11.1; -11.4
- CC(O)=NCOC(O)=CC(=O)O: CC(=O)NCOC(=O)CC(=O)O; -23.8; -25.0
- CC(=O)NCOC(=O)C=C(O)O: CC(=O)NCOC(=O)CC(=O)O; -7.9; -8.4
- C=C(O)NCNc1cccc(C)c1: CC(=O)NCNc1cccc(C)c1; -25.8; -26.6
- CC(O)=NCNc1cccc(C)c1: CC(=O)NCNc1cccc(C)c1; -12.7; -13.6